**Reaction enthalpies from bond strengths (calculated, gas phase, 298.15 K, bond dissociation enthalpies in kJ/mol, machine-learned potential, ±1.9 kJ/mol)**

CC(CF)C1CC1 + methane, C → CC(C)CF + cyclopropane, C1CC1; broken C-C in CC(CF)C1CC1 410.9, C-H in methane, C 438.0; formed C-C in CC(C)CF 372.4, C-H in cyclopropane, C1CC1 454.7; ΔH 848.9 - 827.1 = 21.8 kJ/mol